Reaction energies, computed (isolated molecules, 298.15 K, machine-learned potential, ±2 kJ/mol):

reaction                                                                reaction enthalpy (kJ/mol)  Gibbs energy of reaction (kJ/mol)  log10 K
NCC1CCC1=O + chlorine (ClCl) → NCC1(Cl)CCC1=O + hydrogen chloride (Cl)  -126.0                      -124.2                             21.8
NCC1CCC1=O + methane (C) → CC1CCC1=O + methylamine (CN)                 23.3                        14.0                               -2.5
NCC1CCC1=O + hydroxylamine (NO) → NCC1CCC1=NO + water (O)               -33.1                       -28.1                              4.9
NCC1CCC1=O + chlorine (ClCl) → NCC1CC(Cl)C1=O + hydrogen chloride (Cl)  -115.0                      -112.9                             19.8